# Calculated conformers of CC(=O)Nc1cn[nH]c1[C@H](C)CC(=O)[C@H]1CC[C@H]2CCCC[C@@H]2C1 (isolated molecules, atoms numbered as in the SMILES, hydrogens last, ±0.4 kJ/mol)

| conformer | shape | energy above the lowest (kJ/mol) |
| --- | --- | --- |
| 1 | C1-C2-N4-C5 3°; C2-N4-C5-C6 -75°; N8-C9-C10-C11 -142°; C9-C10-C12-C13 -68°; C10-C12-C13-O14 -8°; C13 on C15 axial; C19 on C18 equatorial; C22 on C23 equatorial; C17 on C18 equatorial; C24 on C23 equatorial | 0.00 |
| 2 | C1-C2-N4-C5 3°; C2-N4-C5-C6 -87°; N8-C9-C10-C11 -155°; C9-C10-C12-C13 -63°; C10-C12-C13-O14 -31°; hydrogen bond N8-H···O14 2.23 Å | 4.41 |
| 3 | C1-C2-N4-C5 -178°; C2-N4-C5-C6 3°; N8-C9-C10-C11 24°; C9-C10-C12-C13 -160°; C10-C12-C13-O14 25° | 16.10 |
| 4 | C1-C2-N4-C5 -178°; C2-N4-C5-C6 6°; N8-C9-C10-C11 22°; C9-C10-C12-C13 -162°; C10-C12-C13-O14 27° | 19.17 |
| 5 | C1-C2-N4-C5 179°; C2-N4-C5-C6 4°; N8-C9-C10-C11 54°; C9-C10-C12-C13 60°; C10-C12-C13-O14 22°; hydrogen bond N8-H···O14 2.16 Å | 19.74 |